Computed bonds broken and formed (gas phase, 298.15 K, bond dissociation enthalpies in kJ/mol, from a machine-learned potential, ±2 kJ/mol)

N#CCCCCN + N → NCCCCN + C#N
Broken: C-C in N#CCCCCN 511.6, N-H in N 448.6
Formed: C-N in NCCCCN 356.6, C-H in C#N 528.3
ΔH = 960.2 - 884.9 = 75.3 kJ/mol

C=C(C)COP(=O)(O)O + OO → O=P(O)(O)OCO + C=C(C)O
Broken: C-C in C=C(C)COP(=O)(O)O 414.5, O-O in OO 209.5
Formed: C-O in O=P(O)(O)OCO 428.8, C-O in C=C(C)O 458.8
ΔH = 624.0 - 887.6 = -263.6 kJ/mol